Conformers (computed, gas phase, atoms numbered as in the SMILES, hydrogens last, machine-learned potential, ±0.004 eV)

**C[Si](C)(C)c1cc(S)on1**

conformer,shape,energy above the lowest (eV)
1,C1-Si2-C5-C6 59°; C6-C7-S8-H21 -180°,0.000
2,C1-Si2-C5-C6 -180°; C6-C7-S8-H21 0°,0.027
3,C1-Si2-C5-C6 30°; C6-C7-S8-H21 1°,0.032

**Cc1cc(C(N)=O)no1**

conformer,shape,energy above the lowest (eV)
1,C3-C4-C5-N6 180°; C4-C5-N6-H14 1°,0.000
2,C3-C4-C5-N6 27°; C4-C5-N6-H14 21°,0.291

**Cc1cc(CCO)no1**

conformer,shape,energy above the lowest (eV)
1,C3-C4-C5-C6 173°; C4-C5-C6-O7 64°; C5-C6-O7-H18 -66°; hydrogen bond O7-H···N8 2.14 Å,0.000
2,C3-C4-C5-C6 79°; C4-C5-C6-O7 -62°; C5-C6-O7-H18 69°,0.081
3,C3-C4-C5-C6 -61°; C4-C5-C6-O7 68°; C5-C6-O7-H18 -177°,0.086
4,C3-C4-C5-C6 73°; C4-C5-C6-O7 -177°; C5-C6-O7-H18 -66°,0.114

**Cc1ccc(-c2cc(CN)on2)cc1**

conformer,shape,energy above the lowest (eV)
1,C4-C5-C6-C7 -170°; C7-C8-C9-N10 -115°; C8-C9-N10-H23 -59°,0.000
2,C4-C5-C6-C7 175°; C7-C8-C9-N10 113°; C8-C9-N10-H23 60°,0.001
3,C4-C5-C6-C7 -171°; C7-C8-C9-N10 -16°; C8-C9-N10-H23 -71°,0.018
4,C4-C5-C6-C7 14°; C7-C8-C9-N10 16°; C8-C9-N10-H23 70°,0.021

**Clc1cc(Oc2ccccc2)on1**

conformer,shape,energy above the lowest (eV)
1,C3-C4-O5-C6 0°; C4-O5-C6-C7 91°,0.000
2,C3-C4-O5-C6 -165°; C4-O5-C6-C7 52°,0.050

**Clc1ccc(-c2cc(-c3ccco3)no2)cc1**

conformer,shape,energy above the lowest (eV)
1,C4-C5-C6-C7 180°; C7-C8-C9-C10 -180°,0.000
2,C4-C5-C6-C7 0°; C7-C8-C9-C10 0°,0.062